**Electron affinities of radicals (computed, gas phase, 298.15 K, ±1.9 kJ/mol)**

radical: anion | electron affinity (kJ/mol)
[NH]Nc1nnsn1: [NH-]Nc1nnsn1 | 120.8
N[N]c1nnsn1: N[N-]c1nnsn1 | 183.1
C[C](C(=O)O)S(C)(=O)=O: C[C-](C(=O)O)S(C)(=O)=O | 299.4
CC(C([O])=O)S(C)(=O)=O: CC(C(=O)[O-])S(C)(=O)=O | 403.3
[CH2]S(=O)(=O)C(C)C(=O)O: [CH2-]S(=O)(=O)C(C)C(=O)O | 287.4
C=C(CC[O])C1CO1: C=C(CC[O-])C1CO1 | 217.0
[CH2]S(=O)(=O)CSCN: [CH2-]S(=O)(=O)CSCN | 246.3
CS(=O)(=O)[CH]SCN: CS(=O)(=O)[CH-]SCN | 235.9
[C]#CCC=COCCN: [C-]#CCC=COCCN | 291.1
C#CCC=COCC[NH]: C#CCC=COCC[NH-] | 98.9
CCC(C)(C)C([NH])=O: CCC(C)(C)C([NH-])=O | 277.9